Enthalpies of isomers (calculated, gas phase, 298.15 K, from a machine-learned potential, ±0.009 eV):

**C7H9NO2S**

{"isomer": "C=C[C@H]1C(=O)NC(=O)[C@H]1SC", "delta_h_relative_to_the_lowest_isomer_listed_ev": 0.053}
{"isomer": "C=C[C@H]1C(=O)NC(=O)[C@@H]1SC", "delta_h_relative_to_the_lowest_isomer_listed_ev": 0.000}

**C4H6N2OS**

{"isomer": "C[S@](=O)/C=N\\CC#N", "delta_h_relative_to_the_lowest_isomer_listed_ev": 0.047}
{"isomer": "C[S@](=O)/C=N/CC#N", "delta_h_relative_to_the_lowest_isomer_listed_ev": 0.000}

**C8H14S3**

{"isomer": "C1CS[C@@H]2CCSC[C@@H]2SC1", "delta_h_relative_to_the_lowest_isomer_listed_ev": 0.105}
{"isomer": "C1CS[C@H]2CCSC[C@@H]2SC1", "delta_h_relative_to_the_lowest_isomer_listed_ev": 0.000}

**C12H16N2O4S**

{"isomer": "O=S(=O)(c1cncc(O)c1)[C@]12CCCC[C@@H]1NCO2", "delta_h_relative_to_the_lowest_isomer_listed_ev": 0.273}
{"isomer": "O=S(=O)(c1cncc(O)c1)[C@]12CCCC[C@H]1NCO2", "delta_h_relative_to_the_lowest_isomer_listed_ev": 0.000}